# Electron affinities of radicals (computed, isolated molecules, 298.15 K, machine-learned potential, ±0.02 eV)

radical: anion; electron affinity (eV)
[O]B(O)C1C=N1: [O-]B(O)C1C=N1; 3.180
O=[N+]([O-])C1=N[N]C=N1: O=[N+]([O-])c1nc[n-]n1; 4.501
[C]#Cc1cnccc1S: [C-]#Cc1cnccc1S; 3.712
C#Cc1cnccc1[S]: C#Cc1cnccc1[S-]; 3.026
[C]#CCC(O)CCC=C: [C-]#CCC(O)CCC=C; 3.294
C#CCC([O])CCC=C: C#CCC([O-])CCC=C; 2.398
[O]N=CBr: [O-]N=CBr; 1.962
[O]CCCC1CC1: [O-]CCCC1CC1; 1.916
C=C(C)[CH]C(=O)OOC: C=C(C)[CH-]C(=O)OOC; 1.977
[NH]C(=O)c1cscc1F: [NH-]C(=O)c1cscc1F; 3.146
COC1C[N]1: COC1C[N-]1; 1.273
[C]#CCC#CCO: [C-]#CCC#CCO; 3.176
C#CCC#CC[O]: C#CCC#CC[O-]; 2.130